Effects of one substituent (computed, gas phase, 298.15 K, machine-learned potential, ±2 kJ/mol):

Bond dissociation enthalpy:

substituent: molecule, product, bond dissociation enthalpy (kJ/mol)
hydroxy: NC(CO)Cc1ccccc1, [NH2] + OC[CH]Cc1ccccc1, 373.8
methylsulfonyl: CS(=O)(=O)CC(N)Cc1ccccc1, CS(=O)(=O)C[CH]Cc1ccccc1 + [NH2], 356.1
aminomethyl: NCCC(N)Cc1ccccc1, NCC[CH]Cc1ccccc1 + [NH2], 361.5
bromo: NC(CBr)Cc1ccccc1, [NH2] + BrC[CH]Cc1ccccc1, 351.4
cyano: N#CCC(N)Cc1ccccc1, N#CC[CH]Cc1ccccc1 + [NH2], 370.1
benzyl: NC(CCc1ccccc1)Cc1ccccc1, [NH2] + [CH](CCc1ccccc1)Cc1ccccc1, 359.5
nitro: NC(Cc1ccccc1)C[N+](=O)[O-], [NH2] + O=[N+]([O-])C[CH]Cc1ccccc1, 361.9
mercapto: NC(CS)Cc1ccccc1, [NH2] + SC[CH]Cc1ccccc1, 363.5
ethynyl: C#CCC(N)Cc1ccccc1, C#CC[CH]Cc1ccccc1 + [NH2], 371.1
carboxy: NC(CC(=O)O)Cc1ccccc1, [NH2] + O=C(O)C[CH]Cc1ccccc1, 370.2
fluoro: NC(CF)Cc1ccccc1, [NH2] + FC[CH]Cc1ccccc1, 369.5
acetoxy: CC(=O)OCC(N)Cc1ccccc1, CC(=O)OC[CH]Cc1ccccc1 + [NH2], 362.5
phenyl: NC(Cc1ccccc1)Cc1ccccc1, [NH2] + [CH](Cc1ccccc1)Cc1ccccc1, 368.3
dimethylamino: CN(C)CC(N)Cc1ccccc1, CN(C)C[CH]Cc1ccccc1 + [NH2], 361.5
methylthio: CSCC(N)Cc1ccccc1, CSC[CH]Cc1ccccc1 + [NH2], 359.6
tert-butyl: CC(C)(C)CC(N)Cc1ccccc1, CC(C)(C)C[CH]Cc1ccccc1 + [NH2], 354.0
methyl: CCC(N)Cc1ccccc1, CC[CH]Cc1ccccc1 + [NH2], 364.5
acetamido: CC(=O)NCC(N)Cc1ccccc1, CC(=O)NC[CH]Cc1ccccc1 + [NH2], 368.8
chloro: NC(CCl)Cc1ccccc1, [NH2] + ClC[CH]Cc1ccccc1, 361.6
carbamoyl: NC(=O)CC(N)Cc1ccccc1, NC(=O)C[CH]Cc1ccccc1 + [NH2], 369.1

Proton affinity:

substituent: molecule, product, proton affinity (kJ/mol)
isopropyl: CC(C)c1ccc2ccc(S(C)(=O)=O)nc2c1, CC(C)c1ccc2ccc(S(C)(=O)=O)[nH+]c2c1, 937.8
vinyl: C=Cc1ccc2ccc(S(C)(=O)=O)nc2c1, C=Cc1ccc2ccc(S(C)(=O)=O)[nH+]c2c1, 932.2
ethynyl: C#Cc1ccc2ccc(S(C)(=O)=O)nc2c1, C#Cc1ccc2ccc(S(C)(=O)=O)[nH+]c2c1, 920.9
aminomethyl: CS(=O)(=O)c1ccc2ccc(CN)cc2n1, CS(=O)(=O)c1ccc2ccc(CN)cc2[nH+]1, 942.3
H: CS(=O)(=O)c1ccc2ccccc2n1, CS(=O)(=O)c1ccc2ccccc2[nH+]1, 923.0
hydroxymethyl: CS(=O)(=O)c1ccc2ccc(CO)cc2n1, CS(=O)(=O)c1ccc2ccc(CO)cc2[nH+]1, 938.6
carbamoyl: CS(=O)(=O)c1ccc2ccc(C(N)=O)cc2n1, CS(=O)(=O)c1ccc2ccc(C(N)=O)cc2[nH+]1, 914.1
acetoxy: CC(=O)Oc1ccc2ccc(S(C)(=O)=O)nc2c1, CC(=O)Oc1ccc2ccc(S(C)(=O)=O)[nH+]c2c1, 932.6
methyl: Cc1ccc2ccc(S(C)(=O)=O)nc2c1, Cc1ccc2ccc(S(C)(=O)=O)[nH+]c2c1, 934.1
cyano: CS(=O)(=O)c1ccc2ccc(C#N)cc2n1, CS(=O)(=O)c1ccc2ccc(C#N)cc2[nH+]1, 887.0
fluoro: CS(=O)(=O)c1ccc2ccc(F)cc2n1, CS(=O)(=O)c1ccc2ccc(F)cc2[nH+]1, 911.8
ethyl: CCc1ccc2ccc(S(C)(=O)=O)nc2c1, CCc1ccc2ccc(S(C)(=O)=O)[nH+]c2c1, 936.0
hydroxy: CS(=O)(=O)c1ccc2ccc(O)cc2n1, CS(=O)(=O)c1ccc2ccc(O)cc2[nH+]1, 931.5
cyclopropyl: CS(=O)(=O)c1ccc2ccc(C3CC3)cc2n1, CS(=O)(=O)c1ccc2ccc(C3CC3)cc2[nH+]1, 942.6
bromo: CS(=O)(=O)c1ccc2ccc(Br)cc2n1, CS(=O)(=O)c1ccc2ccc(Br)cc2[nH+]1, 912.9
methoxy: COc1ccc2ccc(S(C)(=O)=O)nc2c1, COc1ccc2ccc(S(C)(=O)=O)[nH+]c2c1, 940.8
dimethylamino: CN(C)c1ccc2ccc(S(C)(=O)=O)nc2c1, CN(C)c1ccc2ccc(S(C)(=O)=O)[nH+]c2c1, 973.5
mercapto: CS(=O)(=O)c1ccc2ccc(S)cc2n1, CS(=O)(=O)c1ccc2ccc(S)cc2[nH+]1, 927.7
trifluoromethyl: CS(=O)(=O)c1ccc2ccc(C(F)(F)F)cc2n1, CS(=O)(=O)c1ccc2ccc(C(F)(F)F)cc2[nH+]1, 897.6
amino: CS(=O)(=O)c1ccc2ccc(N)cc2n1, CS(=O)(=O)c1ccc2ccc(N)cc2[nH+]1, 957.0